**Enthalpies of homolysis, calculated (gas phase, 298.15 K, ±2 kJ/mol)**

CC(=O)OC1CCCC(S)O1:

bond: radicals formed, enthalpy of homolysis (kJ/mol)
- C-C: [CH3] + O=[C]OC1CCCC(S)O1, 389.2
- C-O: C[C]=O + [O]C1CCCC(S)O1, 404.6
- C-O: CC([O])=O + SC1CCC[CH]O1, 380.1
- C-S: CC(=O)OC1CCC[CH]O1 + [SH], 305.5
- C-H: [CH2]C(=O)OC1CCCC(S)O1 + [H], 412.4
- C-H: CC(=O)O[C]1CCCC(S)O1 + [H], 410.6
- C-H: CC(=O)OC1[CH]CCC(S)O1 + [H], 420.9
- C-H: CC(=O)OC1C[CH]CC(S)O1 + [H], 415.1
- C-H: CC(=O)OC1CC[CH]C(S)O1 + [H], 415.4
- C-H: CC(=O)OC1CCC[C](S)O1 + [H], 389.4
- S-H: CC(=O)OC1CCCC([S])O1 + [H], 367.4

O=[N+]([O-])c1cccc(CCCc2ccccc2)c1:

- C-C: O=[N+]([O-])c1c[c]ccc1 + [CH2]CCc1ccccc1, 440.8
- C-C: [CH2]c1cccc([N+](=O)[O-])c1 + [CH2]Cc1ccccc1, 333.7
- C-C: [CH2]Cc1cccc([N+](=O)[O-])c1 + [CH2]c1ccccc1, 331.3
- C-C: [CH2]CCc1cccc([N+](=O)[O-])c1 + [c]1ccccc1, 435.9
- C-H: O=[N+]([O-])c1[c]ccc(CCCc2ccccc2)c1 + [H], 484.0
- C-H: O=[N+]([O-])c1c[c]cc(CCCc2ccccc2)c1 + [H], 473.5
- C-H: O=[N+]([O-])c1cc[c]c(CCCc2ccccc2)c1 + [H], 471.8
- C-H: O=[N+]([O-])c1cccc([CH]CCc2ccccc2)c1 + [H], 373.2
- C-H: O=[N+]([O-])c1cccc(C[CH]Cc2ccccc2)c1 + [H], 412.3
- C-H: O=[N+]([O-])c1cccc(CC[CH]c2ccccc2)c1 + [H], 367.1
- C-H: O=[N+]([O-])c1cccc(CCCc2[c]cccc2)c1 + [H], 469.3
- C-H: O=[N+]([O-])c1cccc(CCCc2c[c]ccc2)c1 + [H], 471.2
- C-H: O=[N+]([O-])c1cccc(CCCc2cc[c]cc2)c1 + [H], 473.5
- C-H: O=[N+]([O-])c1[c]c(CCCc2ccccc2)ccc1 + [H], 480.9
- C-N: O=[N+][O-] + [c]1cccc(CCCc2ccccc2)c1, 310.9

O=C(CF)OC(F)(F)F:

- C-C: O=[C]OC(F)(F)F + [CH2]F, 376.9
- C-F: [CH2]C(=O)OC(F)(F)F + [F], 430.8
- C-O: O=[C]CF + [O]C(F)(F)F, 425.9
- C-O: [O]C(=O)CF + F[C](F)F, 416.8
- C-F: O=C(CF)O[C](F)F + [F], 532.1
- C-H: O=C([CH]F)OC(F)(F)F + [H], 390.0

C#CC1CCC(C(C)(C)C)CC1:

- C-C: [C]#C + CC(C)(C)C1CC[CH]CC1, 521.9
- C-C: C#CC1CC[CH]CC1 + C[C](C)C, 348.8
- C-C: C#CC1CCC([C](C)C)CC1 + [CH3], 358.0
- C-H: [C]#CC1CCC(C(C)(C)C)CC1 + [H], 555.7
- C-H: C#C[C]1CCC(C(C)(C)C)CC1 + [H], 365.5
- C-H: C#CC1[CH]CC(C(C)(C)C)CC1 + [H], 417.9
- C-H: C#CC1C[CH]C(C(C)(C)C)CC1 + [H], 411.7
- C-H: C#CC1CC[C](C(C)(C)C)CC1 + [H], 408.4
- C-H: C#CC1CCC(C([CH2])(C)C)CC1 + [H], 425.1

CSN1CCC([N+](=O)[O-])CC1:

- C-S: [CH3] + O=[N+]([O-])C1CCN([S])CC1, 246.7
- N-S: C[S] + O=[N+]([O-])C1CC[N]CC1, 262.9
- C-H: [CH2]SN1CCC([N+](=O)[O-])CC1 + [H], 394.7
- C-H: CSN1[CH]CC([N+](=O)[O-])CC1 + [H], 392.8
- C-H: CSN1C[CH]C([N+](=O)[O-])CC1 + [H], 426.9
- C-H: CSN1CC[C]([N+](=O)[O-])CC1 + [H], 393.9
- C-N: CSN1CC[CH]CC1 + O=[N+][O-], 260.5

CSc1ccc(Cl)s1:

- C-S: [CH3] + [S]c1ccc(Cl)s1, 256.3
- C-S: C[S] + Clc1cc[c]s1, 381.0
- C-Cl: CSc1cc[c]s1 + [Cl], 405.3
- C-H: [CH2]Sc1ccc(Cl)s1 + [H], 396.9
- C-H: CSc1[c]cc(Cl)s1 + [H], 485.2
- C-H: CSc1c[c]c(Cl)s1 + [H], 488.7

COc1ccc(-c2ccc(CO)s2)cc1:

- C-O: [CH3] + [O]c1ccc(-c2ccc(CO)s2)cc1, 256.4
- C-O: C[O] + OCc1ccc(-c2cc[c]cc2)s1, 427.6
- C-C: COc1cc[c]cc1 + OCc1cc[c]s1, 520.1
- C-C: COc1ccc(-c2cc[c]s2)cc1 + [CH2]O, 436.3
- C-O: [CH2]c1ccc(-c2ccc(OC)cc2)s1 + [OH], 322.3
- C-H: [CH2]Oc1ccc(-c2ccc(CO)s2)cc1 + [H], 408.7
- C-H: COc1[c]cc(-c2ccc(CO)s2)cc1 + [H], 471.3
- C-H: COc1c[c]c(-c2ccc(CO)s2)cc1 + [H], 470.9
- C-H: COc1ccc(-c2[c]cc(CO)s2)cc1 + [H], 481.3
- C-H: COc1ccc(-c2c[c]c(CO)s2)cc1 + [H], 482.2
- C-H: COc1ccc(-c2ccc([CH]O)s2)cc1 + [H], 341.2
- O-H: COc1ccc(-c2ccc(C[O])s2)cc1 + [H], 444.8

CC(=O)NCC(C)(C)C1CCCCC(CCO)C1:

- C-C: [CH3] + CC(C)(CN[C]=O)C1CCCCC(CCO)C1, 377.5
- C-N: C[C]=O + CC(C)(C[NH])C1CCCCC(CCO)C1, 417.6
- C-N: CC([NH])=O + [CH2]C(C)(C)C1CCCCC(CCO)C1, 427.3
- C-C: [CH2]NC(C)=O + C[C](C)C1CCCCC(CCO)C1, 356.1
- C-C: C[C](CNC(C)=O)C1CCCCC(CCO)C1 + [CH3], 369.1
- C-C: C[C](C)CNC(C)=O + OCCC1C[CH]CCCC1, 361.7
- C-C: CC(=O)NCC(C)(C)C1C[CH]CCCC1 + [CH2]CO, 381.0
- C-C: [CH2]C1CCCCC(C(C)(C)CNC(C)=O)C1 + [CH2]O, 377.8
- C-O: [CH2]CC1CCCCC(C(C)(C)CNC(C)=O)C1 + [OH], 406.1
- C-H: [CH2]C(=O)NCC(C)(C)C1CCCCC(CCO)C1 + [H], 412.4
- N-H: CC(=O)[N]CC(C)(C)C1CCCCC(CCO)C1 + [H], 451.6
- C-H: CC(=O)N[CH]C(C)(C)C1CCCCC(CCO)C1 + [H], 396.0
- C-H: [CH2]C(C)(CNC(C)=O)C1CCCCC(CCO)C1 + [H], 426.7
- C-H: CC(=O)NCC(C)(C)[C]1CCCCC(CCO)C1 + [H], 394.6
- C-H: CC(=O)NCC(C)(C)C1[CH]CCCC(CCO)C1 + [H], 402.4
- C-H: CC(=O)NCC(C)(C)C1C[CH]CCC(CCO)C1 + [H], 402.0
- C-H: CC(=O)NCC(C)(C)C1CC[CH]CC(CCO)C1 + [H], 406.9
- C-H: CC(=O)NCC(C)(C)C1CCC[CH]C(CCO)C1 + [H], 413.1
- C-H: CC(=O)NCC(C)(C)C1CCCC[C](CCO)C1 + [H], 403.5
- C-H: CC(=O)NCC(C)(C)C1CCCCC([CH]CO)C1 + [H], 413.2
- C-H: CC(=O)NCC(C)(C)C1CCCCC(C[CH]O)C1 + [H], 401.8
- O-H: CC(=O)NCC(C)(C)C1CCCCC(CC[O])C1 + [H], 449.0
- C-H: CC(=O)NCC(C)(C)C1[CH]C(CCO)CCCC1 + [H], 404.2